**Reaction enthalpies from bond strengths, calculated (isolated molecules, 298.15 K, bond dissociation enthalpies in kJ/mol, machine-learned potential, ±2 kJ/mol)**

BrC1CCC(C2CCC2)C1 + bromine, BrBr -> bromocyclobutane, BrC1CCC1 + BrC1CCC(Br)C1
Broken: C-C in BrC1CCC(C2CCC2)C1 366.5, Br-Br in bromine, BrBr 192.5
Formed: C-Br in bromocyclobutane, BrC1CCC1 305.6, C-Br in BrC1CCC(Br)C1 284.5
ΔH = 559.0 - 590.1 = -31.1 kJ/mol

FC(F)(F)CN=C=S + hydrogen fluoride, F -> fluorine, FF + FC(F)CN=C=S
Broken: F-C in FC(F)(F)CN=C=S 532.2, F-H in hydrogen fluoride, F 570.3
Formed: F-F in fluorine, FF 160.4, C-H in FC(F)CN=C=S 430.3
ΔH = 1102.5 - 590.7 = 511.8 kJ/mol

COC(=N)Cc1ccc(N)cc1 + methane, C -> methylamine, CN + COC(=N)Cc1ccccc1
Broken: N-C in COC(=N)Cc1ccc(N)cc1 436.9, C-H in methane, C 438.0
Formed: N-C in methylamine, CN 352.4, C-H in COC(=N)Cc1ccccc1 472.7
ΔH = 874.9 - 825.1 = 49.8 kJ/mol

OCCC(Cl)CCO + chloromethane, CCl -> methanol, CO + OCCC(Cl)CCCl
Broken: O-C in OCCC(Cl)CCO 396.5, C-Cl in chloromethane, CCl 349.7
Formed: O-C in methanol, CO 384.1, C-Cl in OCCC(Cl)CCCl 357.8
ΔH = 746.2 - 741.9 = 4.3 kJ/mol

O=C(O)CC(=O)c1cccc(C(=O)O)c1 + chlorine, ClCl -> hydrogen chloride, Cl + O=C(O)CC(=O)c1cc(C(=O)O)ccc1Cl
Broken: H-C in O=C(O)CC(=O)c1cccc(C(=O)O)c1 471.2, Cl-Cl in chlorine, ClCl 242.0
Formed: H-Cl in hydrogen chloride, Cl 431.1, C-Cl in O=C(O)CC(=O)c1cc(C(=O)O)ccc1Cl 386.3
ΔH = 713.2 - 817.4 = -104.2 kJ/mol

Cc1cccc(C(F)F)c1 + ammonia, N -> NC(F)F + toluene, Cc1ccccc1
Broken: C-C in Cc1cccc(C(F)F)c1 442.6, N-H in ammonia, N 448.6
Formed: C-N in NC(F)F 418.8, C-H in toluene, Cc1ccccc1 470.4
ΔH = 891.2 - 889.2 = 2.0 kJ/mol